## Calculated conformers (gas phase, atoms numbered as in the SMILES, hydrogens last, ±0.1 kcal/mol)

### O=C[C@H]1C[C@H](NC(=O)n2ncnn2)C[C@H]2CSC[C@@H](S)N[C@@H]21

conformer	shape	relative energy (kcal/mol)
1	O1-C2-C3-C4 125°; C4-C5-N6-C7 160°; C5-N6-C7-O8 -3°; N6-C7-N9-N10 -4°; C18-C19-S20-H38 -41°; C2 on C3 equatorial; N6 on C5 axial; C16 on C15 equatorial; N21 on C22 equatorial	0.00
2	O1-C2-C3-C4 2°; C4-C5-N6-C7 166°; C5-N6-C7-O8 0°; N6-C7-N9-N10 -1°; C18-C19-S20-H38 -49°; C2 on C3 equatorial; N6 on C5 axial; C16 on C15 equatorial; N21 on C22 equatorial	1.46
3	O1-C2-C3-C4 124°; C4-C5-N6-C7 158°; C5-N6-C7-O8 -4°; N6-C7-N9-N10 -2°; C18-C19-S20-H38 44°	3.57
4	O1-C2-C3-C4 -2°; C4-C5-N6-C7 -61°; C5-N6-C7-O8 -4°; N6-C7-N9-N10 -2°; C18-C19-S20-H38 -31°	4.28
5	O1-C2-C3-C4 -131°; C4-C5-N6-C7 75°; C5-N6-C7-O8 0°; N6-C7-N9-N10 -179°; C18-C19-S20-H38 60°	5.17

### O=C[C@H]1C[C@H](NC(=O)n2ncnn2)C[C@@H]2CSC[C@H](S)N[C@H]21

conformer	shape	relative energy (kcal/mol)
1	O1-C2-C3-C4 -118°; C4-C5-N6-C7 75°; C5-N6-C7-O8 3°; N6-C7-N9-N10 -179°; C18-C19-S20-H38 174°; C2 on C3 axial; N6 on C5 equatorial; C16 on C15 equatorial; N21 on C22 equatorial	0.00
2	O1-C2-C3-C4 -118°; C4-C5-N6-C7 159°; C5-N6-C7-O8 -4°; N6-C7-N9-N10 -2°; C18-C19-S20-H38 174°; C2 on C3 axial; N6 on C5 equatorial; C16 on C15 equatorial; N21 on C22 equatorial	0.79
3	O1-C2-C3-C4 1°; C4-C5-N6-C7 -63°; C5-N6-C7-O8 -3°; N6-C7-N9-N10 178°; C18-C19-S20-H38 174°; C2 on C3 axial; N6 on C5 equatorial; C16 on C15 equatorial; N21 on C22 equatorial	1.13
4	O1-C2-C3-C4 -128°; C4-C5-N6-C7 156°; C5-N6-C7-O8 -4°; N6-C7-N9-N10 177°; C18-C19-S20-H38 -39°; C2 on C3 axial; N6 on C5 equatorial; C16 on C15 equatorial; N21 on C22 equatorial	1.84
5	O1-C2-C3-C4 -128°; C4-C5-N6-C7 156°; C5-N6-C7-O8 -5°; N6-C7-N9-N10 -3°; C18-C19-S20-H38 -39°; C2 on C3 axial; N6 on C5 equatorial; C16 on C15 equatorial; N21 on C22 equatorial	2.12

### O=C[C@H]1C[C@@H](NC(=O)n2ncnn2)C[C@H]2CSC[C@H](S)N[C@H]21

conformer	shape	relative energy (kcal/mol)
1	O1-C2-C3-C4 -21°; C4-C5-N6-C7 -83°; C5-N6-C7-O8 -6°; N6-C7-N9-N10 176°; C18-C19-S20-H38 -41°; C2 on C3 equatorial; N6 on C5 equatorial; C16 on C15 equatorial; N21 on C22 axial	0.00
2	O1-C2-C3-C4 -22°; C4-C5-N6-C7 -84°; C5-N6-C7-O8 -5°; N6-C7-N9-N10 -4°; C18-C19-S20-H38 -41°; C2 on C3 equatorial; N6 on C5 equatorial; C16 on C15 equatorial; N21 on C22 axial	0.27
3	O1-C2-C3-C4 11°; C4-C5-N6-C7 -162°; C5-N6-C7-O8 3°; N6-C7-N9-N10 -177°; C18-C19-S20-H38 -40°; C2 on C3 equatorial; N6 on C5 equatorial; C16 on C15 equatorial; N21 on C22 axial	3.08
4	O1-C2-C3-C4 137°; C4-C5-N6-C7 -159°; C5-N6-C7-O8 1°; N6-C7-N9-N10 -179°; C18-C19-S20-H38 -52°; C2 on C3 equatorial; N6 on C5 equatorial; C16 on C15 equatorial; N21 on C22 axial	3.99
5	O1-C2-C3-C4 179°; C4-C5-N6-C7 -81°; C5-N6-C7-O8 -2°; N6-C7-N9-N10 -2°; C18-C19-S20-H38 -77°; C2 on C3 equatorial; N6 on C5 equatorial; C16 on C15 equatorial; N21 on C22 axial	4.38

### C#C[C@H](C=O)Cc1ccc(C(F)(F)F)cc1

conformer	shape	relative energy (kcal/mol)
1	C2-C3-C4-O5 -150°; C2-C3-C6-C7 54°; C3-C6-C7-C8 -88°; C9-C10-C11-F12 -68°	0.00
2	C2-C3-C4-O5 -152°; C2-C3-C6-C7 55°; C3-C6-C7-C8 -89°; C9-C10-C11-F12 -119°	0.02
3	C2-C3-C4-O5 -134°; C2-C3-C6-C7 -64°; C3-C6-C7-C8 98°; C9-C10-C11-F12 -106°	0.04
4	C2-C3-C4-O5 -116°; C2-C3-C6-C7 -164°; C3-C6-C7-C8 79°; C9-C10-C11-F12 -170°	0.28
5	C2-C3-C4-O5 126°; C2-C3-C6-C7 -177°; C3-C6-C7-C8 -102°; C9-C10-C11-F12 -152°	1.24

### CC(=O)N[C@H]1COC(=O)[C@@H]1OC(C)=O

conformer	shape	relative energy (kcal/mol)
1	C1-C2-N4-C5 172°; C2-N4-C5-C6 65°; C8-C10-O11-C12 159°; C10-O11-C12-C13 -176°; hydrogen bond N4-H···O14 2.10 Å	0.00
2	C1-C2-N4-C5 172°; C2-N4-C5-C6 65°; C8-C10-O11-C12 159°; C10-O11-C12-C13 -177°; hydrogen bond N4-H···O14 2.10 Å	0.06
3	C1-C2-N4-C5 165°; C2-N4-C5-C6 158°; C8-C10-O11-C12 158°; C10-O11-C12-C13 172°	1.90
4	C1-C2-N4-C5 -163°; C2-N4-C5-C6 -69°; C8-C10-O11-C12 157°; C10-O11-C12-C13 -174°	2.64
5	C1-C2-N4-C5 -178°; C2-N4-C5-C6 -63°; C8-C10-O11-C12 -52°; C10-O11-C12-C13 173°	2.97

### C=C(C)COC(=O)OCC(=C)C

conformer	shape	relative energy (kcal/mol)
1	C1-C2-C4-O5 -122°; C2-C4-O5-C6 -173°; C4-O5-C6-O7 0°; O5-C6-O8-C9 180°; C6-O8-C9-C10 -172°	0.00
2	C1-C2-C4-O5 -124°; C2-C4-O5-C6 -178°; C4-O5-C6-O7 0°; O5-C6-O8-C9 180°; C6-O8-C9-C10 178°	0.01
3	C1-C2-C4-O5 -123°; C2-C4-O5-C6 -175°; C4-O5-C6-O7 1°; O5-C6-O8-C9 -175°; C6-O8-C9-C10 87°	0.09
4	C1-C2-C4-O5 0°; C2-C4-O5-C6 179°; C4-O5-C6-O7 1°; O5-C6-O8-C9 180°; C6-O8-C9-C10 177°	0.18
5	C1-C2-C4-O5 0°; C2-C4-O5-C6 -180°; C4-O5-C6-O7 0°; O5-C6-O8-C9 -180°; C6-O8-C9-C10 180°	0.37